Computed acidities of C#CCC(=O)OO (isolated molecules, 298.15 K, machine-learned potential, ±1.8 kJ/mol)

ion formed: atom | deprotonation enthalpy (kJ/mol)
C#C[CH-]C(=O)OO: C | 1425.8
C#CCC(=O)O[O-]: O | 1455.9
[C-]#CCC(=O)OO: C | 1545.3